Isomers (computed, gas phase, 298.15 K)

C10H10BrNO2 (±3 kJ/mol):

isomer	ΔH relative to the lowest isomer listed (kJ/mol)
CC(=O)c1cccc(C(=O)NCBr)c1	0
Nc1ccc(CC(=O)C(=O)CBr)cc1	75
COc1ccc(C[C@@](O)(Br)C#N)cc1	139
N#Cc1ccc(COCOCBr)cc1	149

C7H12ClNO (±1.9 kJ/mol):

isomer	ΔH relative to the lowest isomer listed (kJ/mol)
CC(C)(C)[C@@](O)(C#N)CCl	0
CC(C)C[C@@](O)(C#N)CCl	8
CC(=O)/C=C/N(C)CCCl	47
CC(=O)CCN(C)/C=C/Cl	80
CN(C)/C=C/[C@@H](C=O)CCl	101
CN(C)[C@@H](C=O)/C=C/CCl	127
C=CO[C@@H](/C=C/CCl)CN	142
C=CO[C@@H](/C=C/CN)CCl	147
C=C[C@@H](CCl)O/C=C/CN	154
C=CO[C@@H](/C=C/Cl)N(C)C	177
CN(/C=C/CCl)C[C@@H]1CO1	193
O/N=C(\CCCl)C1CCC1	199

C10H15OP (±0.9 kJ/mol):

isomer	ΔH relative to the lowest isomer listed (kJ/mol)
C#C/C=C/CO[C@@H](C=C)P(C)C	0
C#C/C=C\CO[C@@H](C=C)P(C)C	0

C12H14O (±1 kJ/mol):

isomer	ΔH relative to the lowest isomer listed (kJ/mol)
C(=C\C[C@@H]1CO1)/Cc1ccccc1	0
C(=C/C[C@@H]1CO1)/Cc1ccccc1	5

C7H12ClNO (±0.8 kJ/mol):

isomer	ΔH relative to the lowest isomer listed (kJ/mol)
NC(=O)[C@@H]1CCCC[C@H]1Cl	0
NC(=O)[C@@H]1CCCC[C@@H]1Cl	6

C7H12O2S (±0.8 kJ/mol):

isomer	ΔH relative to the lowest isomer listed (kJ/mol)
CC[C@@H]1C[C@@H](SC)OC1=O	0
CC[C@@H]1C[C@H](SC)OC1=O	3

C11H13BrO2 (±3 kJ/mol):

isomer	ΔH relative to the lowest isomer listed (kJ/mol)
Cc1ccc([C@@H](Br)CCC(=O)O)cc1	0
O=C(O)CC[C@@H](Br)Cc1ccccc1	5
O=C(O)CCC[C@@H](Br)c1ccccc1	13
Cc1ccc(CC[C@@H](Br)C(=O)O)cc1	16
COc1ccc([C@@H](Br)CCC=O)cc1	144
Br[C@@H](CCOc1ccccc1)[C@H]1CO1	239

C14H16N2O (±1.1 kJ/mol):

isomer	ΔH relative to the lowest isomer listed (kJ/mol)
N#Cc1ccc([C@H]2CC[C@H](C(N)=O)CC2)cc1	0
N#Cc1ccc([C@H]2CC[C@@H](C(N)=O)CC2)cc1	3